## Conformers of C=CC/C=C/S[C@@H](C#N)C=C, calculated (isolated molecules, atoms numbered as in the SMILES, hydrogens last, ±0.4 kJ/mol)

conformer: shape | ΔE (kJ/mol)
- 1: C1-C2-C3-C4 -117°; C2-C3-C4-C5 14°; C4-C5-S6-C7 127°; C5-S6-C7-C8 -61°; S6-C7-C10-C11 -118° | 0.00
- 2: C1-C2-C3-C4 119°; C2-C3-C4-C5 122°; C4-C5-S6-C7 129°; C5-S6-C7-C8 -61°; S6-C7-C10-C11 -117° | 0.17
- 3: C1-C2-C3-C4 117°; C2-C3-C4-C5 116°; C4-C5-S6-C7 -179°; C5-S6-C7-C8 -62°; S6-C7-C10-C11 -121° | 4.85
- 4: C1-C2-C3-C4 118°; C2-C3-C4-C5 121°; C4-C5-S6-C7 130°; C5-S6-C7-C8 50°; S6-C7-C10-C11 110° | 6.54
- 5: C1-C2-C3-C4 -116°; C2-C3-C4-C5 -115°; C4-C5-S6-C7 129°; C5-S6-C7-C8 49°; S6-C7-C10-C11 108° | 6.55